# Computed acidities (isolated molecules, 298.15 K, from a machine-learned potential, ±0.5 kcal/mol)

## C#Cc1csc(Cl)n1

ion formed,atom,deprotonation enthalpy (kcal/mol)
[C-]#Cc1csc(Cl)n1,C,365.2

## CC(=O)CC(=O)CC=O

ion formed,atom,deprotonation enthalpy (kcal/mol)
CC(=O)CC(=O)[CH-]C=O,C,331.0
CC(=O)[CH-]C(=O)CC=O,C,332.9
[CH2-]C(=O)CC(=O)CC=O,C,351.2